Conformers (calculated, gas phase, atoms numbered as in the SMILES, hydrogens last, machine-learned potential, ±0.4 kJ/mol)

COCCOC(=O)/C=C/c1ccc(Cl)cc1

conformer: shape | energy above the lowest (kJ/mol)
1: C1-O2-C3-C4 -175°; O2-C3-C4-O5 68°; C3-C4-O5-C6 81°; C4-O5-C6-O7 2°; O5-C6-C8-C9 -180° | 0.0
2: C1-O2-C3-C4 178°; O2-C3-C4-O5 -69°; C3-C4-O5-C6 -83°; C4-O5-C6-O7 -1°; O5-C6-C8-C9 178° | 0.0
3: C1-O2-C3-C4 178°; O2-C3-C4-O5 -70°; C3-C4-O5-C6 179°; C4-O5-C6-O7 1°; O5-C6-C8-C9 -179° | 0.9
4: C1-O2-C3-C4 -74°; O2-C3-C4-O5 -62°; C3-C4-O5-C6 101°; C4-O5-C6-O7 6°; O5-C6-C8-C9 -179° | 1.2
5: C1-O2-C3-C4 178°; O2-C3-C4-O5 -70°; C3-C4-O5-C6 180°; C4-O5-C6-O7 2°; O5-C6-C8-C9 3° | 3.1

COCCOC(=O)/C=C\c1ccc(F)cc1

1: C1-O2-C3-C4 -175°; O2-C3-C4-O5 73°; C3-C4-O5-C6 -171°; C4-O5-C6-O7 -2°; O5-C6-C8-C9 -18° | 0.0
2: C1-O2-C3-C4 -76°; O2-C3-C4-O5 -63°; C3-C4-O5-C6 95°; C4-O5-C6-O7 9°; O5-C6-C8-C9 146° | 0.0
3: C1-O2-C3-C4 -180°; O2-C3-C4-O5 59°; C3-C4-O5-C6 76°; C4-O5-C6-O7 4°; O5-C6-C8-C9 16° | 0.8
4: C1-O2-C3-C4 -175°; O2-C3-C4-O5 -69°; C3-C4-O5-C6 121°; C4-O5-C6-O7 4°; O5-C6-C8-C9 27° | 2.6
5: C1-O2-C3-C4 175°; O2-C3-C4-O5 -64°; C3-C4-O5-C6 101°; C4-O5-C6-O7 13°; O5-C6-C8-C9 144° | 3.9

COCCOC(=O)/C=C\c1ccc(N)cc1

1: C1-O2-C3-C4 175°; O2-C3-C4-O5 -67°; C3-C4-O5-C6 -82°; C4-O5-C6-O7 -1°; O5-C6-C8-C9 179° | 0.0
2: C1-O2-C3-C4 -176°; O2-C3-C4-O5 71°; C3-C4-O5-C6 -178°; C4-O5-C6-O7 -1°; O5-C6-C8-C9 -179° | 0.8
3: C1-O2-C3-C4 -76°; O2-C3-C4-O5 -63°; C3-C4-O5-C6 95°; C4-O5-C6-O7 9°; O5-C6-C8-C9 147° | 2.3
4: C1-O2-C3-C4 90°; O2-C3-C4-O5 -69°; C3-C4-O5-C6 -167°; C4-O5-C6-O7 -2°; O5-C6-C8-C9 -27° | 3.5
5: C1-O2-C3-C4 63°; O2-C3-C4-O5 56°; C3-C4-O5-C6 80°; C4-O5-C6-O7 1°; O5-C6-C8-C9 24° | 4.2